**Bond strengths, calculated (isolated molecules, 298.15 K, ±2 kJ/mol)**

CC(=O)NC1COC(O)C1:

| bond | radicals formed | bond dissociation enthalpy (kJ/mol) |
| --- | --- | --- |
| N-H | CC(=O)[N]C1COC(O)C1 + hydrogen atom, [H] | 455.5 |
| O-H | CC(=O)NC1COC([O])C1 + hydrogen atom, [H] | 449.9 |
| C-H | CC(=O)NC1[CH]C(O)OC1 + hydrogen atom, [H] | 429.3 |
| C-O | CC(=O)NC1C[CH]OC1 + hydroxyl radical, [OH] | 420.1 |
| C-H | [CH2]C(=O)NC1COC(O)C1 + hydrogen atom, [H] | 411.7 |
| C-N | acetyl radical, C[C]=O + [NH]C1COC(O)C1 | 411.0 |
| C-H | CC(=O)NC1CO[C](O)C1 + hydrogen atom, [H] | 407.0 |
| C-N | CC([NH])=O + OC1C[CH]CO1 | 403.0 |
| C-H | CC(=O)N[C]1COC(O)C1 + hydrogen atom, [H] | 401.6 |
| C-H | CC(=O)NC1[CH]OC(O)C1 + hydrogen atom, [H] | 400.7 |
| C-C | methyl radical, [CH3] + O=[C]NC1COC(O)C1 | 370.7 |

O=S(=O)(O)OC1CCCC1:

| bond | radicals formed | bond dissociation enthalpy (kJ/mol) |
| --- | --- | --- |
| O-H | [O]S(=O)(=O)OC1CCCC1 + hydrogen atom, [H] | 454.9 |
| C-H | O=S(=O)(O)O[C]1CCCC1 + hydrogen atom, [H] | 414.4 |
| C-H | O=S(=O)(O)OC1[CH]CCC1 + hydrogen atom, [H] | 411.4 |
| C-H | O=S(=O)(O)OC1C[CH]CC1 + hydrogen atom, [H] | 405.1 |
| O-S | O=[S](=O)OC1CCCC1 + hydroxyl radical, [OH] | 389.5 |
| C-O | [O]S(=O)(=O)O + [CH]1CCCC1 | 377.8 |
| O-S | O=[S](=O)O + [O]C1CCCC1 | 355.7 |

NC(Br)C(=O)OCCO:

| bond | radicals formed | bond dissociation enthalpy (kJ/mol) |
| --- | --- | --- |
| O-H | NC(Br)C(=O)OCC[O] + hydrogen atom, [H] | 451.7 |
| N-H | [NH]C(Br)C(=O)OCCO + hydrogen atom, [H] | 443.5 |
| C-O | NC(Br)[C]=O + [O]CCO | 429.5 |
| C-H | NC(Br)C(=O)O[CH]CO + hydrogen atom, [H] | 420.6 |
| C-O | [CH2]COC(=O)C(N)Br + hydroxyl radical, [OH] | 403.9 |
| C-O | NC(Br)C([O])=O + [CH2]CO | 397.1 |
| C-H | NC(Br)C(=O)OC[CH]O + hydrogen atom, [H] | 391.6 |
| C-C | N[CH]Br + O=[C]OCCO | 376.6 |
| C-C | [CH2]OC(=O)C(N)Br + [CH2]O | 372.0 |
| C-H | N[C](Br)C(=O)OCCO + hydrogen atom, [H] | 363.1 |
| C-N | amino radical, [NH2] + O=C([CH]Br)OCCO | 362.9 |
| C-Br | N[CH]C(=O)OCCO + bromine atom, [Br] | 228.2 |

COC1CCN(N)CC1:

| bond | radicals formed | bond dissociation enthalpy (kJ/mol) |
| --- | --- | --- |
| C-H | COC1[CH]CN(N)CC1 + hydrogen atom, [H] | 423.6 |
| C-H | [CH2]OC1CCN(N)CC1 + hydrogen atom, [H] | 398.4 |
| C-H | CO[C]1CCN(N)CC1 + hydrogen atom, [H] | 398.0 |
| C-H | COC1C[CH]N(N)CC1 + hydrogen atom, [H] | 388.2 |
| C-O | methoxy radical, C[O] + NN1CC[CH]CC1 | 362.2 |
| C-O | methyl radical, [CH3] + NN1CCC([O])CC1 | 350.1 |
| N-H | COC1CCN([NH])CC1 + hydrogen atom, [H] | 340.7 |
| N-N | COC1CC[N]CC1 + amino radical, [NH2] | 268.0 |